**Calculated bonds broken and formed (isolated molecules, 298.15 K, bond dissociation enthalpies in kcal/mol, machine-learned potential, ±0.5 kcal/mol)**

Cc1cc(C#N)no1 + hydrogen fluoride, F -> N#Cc1cc(F)on1 + methane, C; broken C-C in Cc1cc(C#N)no1 114.6, F-H in hydrogen fluoride, F 136.3; formed C-F in N#Cc1cc(F)on1 129.1, C-H in methane, C 104.7; ΔH 250.9 - 233.8 = 17.1 kcal/mol